# Calculated conformers (isolated molecules, atoms numbered as in the SMILES, hydrogens last, machine-learned potential, ±0.4 kJ/mol)

## N#C[C@@H](CF)CCCO

{"conformer": "1", "shape": "C2-C3-C4-F5 -176°; C2-C3-C6-C7 53°; C3-C6-C7-C8 62°; C6-C7-C8-O9 -68°; C7-C8-O9-H19 -63°", "relative_energy_kj_per_mol": 0.00}
{"conformer": "2", "shape": "C2-C3-C4-F5 -174°; C2-C3-C6-C7 63°; C3-C6-C7-C8 178°; C6-C7-C8-O9 61°; C7-C8-O9-H19 179°", "relative_energy_kj_per_mol": 2.20}
{"conformer": "3", "shape": "C2-C3-C4-F5 65°; C2-C3-C6-C7 60°; C3-C6-C7-C8 179°; C6-C7-C8-O9 -61°; C7-C8-O9-H19 180°", "relative_energy_kj_per_mol": 2.82}
{"conformer": "4", "shape": "C2-C3-C4-F5 71°; C2-C3-C6-C7 -179°; C3-C6-C7-C8 -65°; C6-C7-C8-O9 71°; C7-C8-O9-H19 175°", "relative_energy_kj_per_mol": 2.92}
{"conformer": "5", "shape": "C2-C3-C4-F5 65°; C2-C3-C6-C7 54°; C3-C6-C7-C8 54°; C6-C7-C8-O9 50°; C7-C8-O9-H19 68°", "relative_energy_kj_per_mol": 3.20}

## C=C[C@@H](N/C=C/C(=C)C)Oc1ccccc1

{"conformer": "1", "shape": "C1-C2-C3-N4 -121°; C2-C3-N4-C5 -173°; C3-N4-C5-C6 -151°; C5-C6-C7-C8 180°; C2-C3-O10-C11 92°", "relative_energy_kj_per_mol": 0.00}
{"conformer": "2", "shape": "C1-C2-C3-N4 20°; C2-C3-N4-C5 -167°; C3-N4-C5-C6 -152°; C5-C6-C7-C8 -180°; C2-C3-O10-C11 164°", "relative_energy_kj_per_mol": 1.29}
{"conformer": "3", "shape": "C1-C2-C3-N4 -130°; C2-C3-N4-C5 62°; C3-N4-C5-C6 151°; C5-C6-C7-C8 -180°; C2-C3-O10-C11 170°", "relative_energy_kj_per_mol": 1.62}
{"conformer": "4", "shape": "C1-C2-C3-N4 13°; C2-C3-N4-C5 -91°; C3-N4-C5-C6 0°; C5-C6-C7-C8 179°; C2-C3-O10-C11 162°", "relative_energy_kj_per_mol": 4.97}
{"conformer": "5", "shape": "C1-C2-C3-N4 112°; C2-C3-N4-C5 -84°; C3-N4-C5-C6 -10°; C5-C6-C7-C8 179°; C2-C3-O10-C11 165°", "relative_energy_kj_per_mol": 6.64}

## C=C[C@@H](N/C=C\C(=C)C)Oc1ccccc1

{"conformer": "1", "shape": "C1-C2-C3-N4 -131°; C2-C3-N4-C5 62°; C3-N4-C5-C6 149°; C5-C6-C7-C8 38°; C2-C3-O10-C11 169°", "relative_energy_kj_per_mol": 0.00}
{"conformer": "2", "shape": "C1-C2-C3-N4 -129°; C2-C3-N4-C5 60°; C3-N4-C5-C6 150°; C5-C6-C7-C8 176°; C2-C3-O10-C11 175°", "relative_energy_kj_per_mol": 3.43}
{"conformer": "3", "shape": "C1-C2-C3-N4 112°; C2-C3-N4-C5 70°; C3-N4-C5-C6 138°; C5-C6-C7-C8 50°; C2-C3-O10-C11 -179°", "relative_energy_kj_per_mol": 6.86}
{"conformer": "4", "shape": "C1-C2-C3-N4 111°; C2-C3-N4-C5 -174°; C3-N4-C5-C6 -159°; C5-C6-C7-C8 -178°; C2-C3-O10-C11 84°", "relative_energy_kj_per_mol": 9.85}
{"conformer": "5", "shape": "C1-C2-C3-N4 -123°; C2-C3-N4-C5 -88°; C3-N4-C5-C6 152°; C5-C6-C7-C8 178°; C2-C3-O10-C11 166°", "relative_energy_kj_per_mol": 10.25}

## Br[C@@H]1NC[C@@H](N[C@@H]2CCC[C@@H]3CNCC[C@H]32)N1

{"conformer": "1", "shape": "C4-C5-N6-C7 177°; C5-N6-C7-C8 -132°; N6 on C7 equatorial; C12 on C11 equatorial; C15 on C16 equatorial; C10 on C11 equatorial; C7 on C16 equatorial", "relative_energy_kj_per_mol": 0.00}
{"conformer": "2", "shape": "C4-C5-N6-C7 -162°; C5-N6-C7-C8 67°; N6 on C7 equatorial; C12 on C11 equatorial; C15 on C16 equatorial; C10 on C11 equatorial; C7 on C16 equatorial", "relative_energy_kj_per_mol": 1.99}
{"conformer": "3", "shape": "C4-C5-N6-C7 -176°; C5-N6-C7-C8 -126°; N6 on C7 equatorial; C12 on C11 equatorial; C15 on C16 equatorial; C10 on C11 equatorial; C7 on C16 equatorial", "relative_energy_kj_per_mol": 26.47}
{"conformer": "4", "shape": "C4-C5-N6-C7 -63°; C5-N6-C7-C8 -62°; N6 on C7 equatorial; C12 on C11 equatorial; C15 on C16 equatorial; C10 on C11 equatorial; C7 on C16 equatorial", "relative_energy_kj_per_mol": 27.24}